## Reaction enthalpies from bond strengths (calculated, gas phase, 298.15 K, bond dissociation enthalpies in kcal/mol, ±0.6 kcal/mol)

OCN1CCOC(Cc2ccccc2)C1 + CCl -> C + OCN1CCOC(Cc2ccccc2Cl)C1; broken H-C in OCN1CCOC(Cc2ccccc2)C1 112.7, C-Cl in CCl 83.6; formed H-C in C 104.7, C-Cl in OCN1CCOC(Cc2ccccc2Cl)C1 97.3; ΔH 196.3 - 202.0 = -5.7 kcal/mol